**Bonds broken and formed, computed (gas phase, 298.15 K, bond dissociation enthalpies in kJ/mol, from a machine-learned potential, ±2 kJ/mol)**

CC(=O)c1nccc(Br)n1 + [H][H] → CC=O + Brc1ccncn1: ΔH -14 kJ/mol
  broken: C-C in CC(=O)c1nccc(Br)n1 382, H-H in [H][H] 435
  formed: C-H in CC=O 373, C-H in Brc1ccncn1 458

CC(=O)c1nccc(C(C)(C)C)n1 + O → CC(=O)c1nccc(O)n1 + CC(C)C: ΔH 9 kJ/mol
  broken: C-C in CC(=O)c1nccc(C(C)(C)C)n1 406, O-H in O 496
  formed: C-O in CC(=O)c1nccc(O)n1 488, C-H in CC(C)C 405